**Effects of one substituent, calculated (isolated molecules, 298.15 K, ±0.02 eV)**

**Bond dissociation enthalpy**

substituent	molecule	product	bond dissociation enthalpy (eV)
allyl	C=CCC(C=C)OC(=O)CSC	[CH]=CC(CC=C)OC(=O)CSC + [H]	4.824
4-methylphenyl	C=CC(OC(=O)CSC)c1ccc(C)cc1	[CH]=CC(OC(=O)CSC)c1ccc(C)cc1 + [H]	4.837
ethyl	C=CC(CC)OC(=O)CSC	[CH]=CC(CC)OC(=O)CSC + [H]	4.840
methylthio	C=CC(OC(=O)CSC)SC	[CH]=CC(OC(=O)CSC)SC + [H]	4.859
carbamoyl	C=CC(OC(=O)CSC)C(N)=O	[CH]=CC(OC(=O)CSC)C(N)=O + [H]	4.864
H	C=CCOC(=O)CSC	[CH]=CCOC(=O)CSC + [H]	4.867

substituent	molecule	product	bond dissociation enthalpy (eV)
acetyl	CCc1ncccc1C(C)=O	CCc1n[c]ccc1C(C)=O + [H]	4.632
tert-butyl	CCc1ncccc1C(C)(C)C	CCc1n[c]ccc1C(C)(C)C + [H]	4.633
H	CCc1ccccn1	CCc1ccc[c]n1 + [H]	4.634
methoxycarbonyl	CCc1ncccc1C(=O)OC	CCc1n[c]ccc1C(=O)OC + [H]	4.634
aminomethyl	CCc1ncccc1CN	CCc1n[c]ccc1CN + [H]	4.635
phenyl	CCc1ncccc1-c1ccccc1	CCc1n[c]ccc1-c1ccccc1 + [H]	4.636
carbamoyl	CCc1ncccc1C(N)=O	CCc1n[c]ccc1C(N)=O + [H]	4.636
carboxy	CCc1ncccc1C(=O)O	CCc1n[c]ccc1C(=O)O + [H]	4.637
isopropyl	CCc1ncccc1C(C)C	CCc1n[c]ccc1C(C)C + [H]	4.640
benzyl	CCc1ncccc1Cc1ccccc1	CCc1n[c]ccc1Cc1ccccc1 + [H]	4.642
methylthio	CCc1ncccc1SC	CCc1n[c]ccc1SC + [H]	4.642
ethyl	CCc1cccnc1CC	CCc1cc[c]nc1CC + [H]	4.643
hydroxymethyl	CCc1ncccc1CO	CCc1n[c]ccc1CO + [H]	4.645
formyl	CCc1ncccc1C=O	CCc1n[c]ccc1C=O + [H]	4.645
cyclopropyl	CCc1ncccc1C1CC1	CCc1n[c]ccc1C1CC1 + [H]	4.647
vinyl	C=Cc1cccnc1CC	C=Cc1cc[c]nc1CC + [H]	4.649
methyl	CCc1ncccc1C	CCc1n[c]ccc1C + [H]	4.650
methylsulfonyl	CCc1ncccc1S(C)(=O)=O	CCc1n[c]ccc1S(C)(=O)=O + [H]	4.652
ethynyl	C#Cc1cccnc1CC	C#Cc1cc[c]nc1CC + [H]	4.653
dimethylamino	CCc1ncccc1N(C)C	CCc1n[c]ccc1N(C)C + [H]	4.656
trifluoromethyl	CCc1ncccc1C(F)(F)F	CCc1n[c]ccc1C(F)(F)F + [H]	4.656
cyano	CCc1ncccc1C#N	CCc1n[c]ccc1C#N + [H]	4.665
acetoxy	CCc1ncccc1OC(C)=O	CCc1n[c]ccc1OC(C)=O + [H]	4.665
bromo	CCc1ncccc1Br	CCc1n[c]ccc1Br + [H]	4.667
nitro	CCc1ncccc1[N+](=O)[O-]	CCc1n[c]ccc1[N+](=O)[O-] + [H]	4.667
mercapto	CCc1ncccc1S	CCc1n[c]ccc1S + [H]	4.672
chloro	CCc1ncccc1Cl	CCc1n[c]ccc1Cl + [H]	4.672
acetamido	CCc1ncccc1NC(C)=O	CCc1n[c]ccc1NC(C)=O + [H]	4.683
amino	CCc1ncccc1N	CCc1n[c]ccc1N + [H]	4.684
fluoro	CCc1ncccc1F	CCc1n[c]ccc1F + [H]	4.691
hydroxy	CCc1ncccc1O	CCc1n[c]ccc1O + [H]	4.693
methoxy	CCc1ncccc1OC	CCc1n[c]ccc1OC + [H]	4.698

**Deprotonation enthalpy**

substituent	molecule	product	deprotonation enthalpy (eV)
nitro	O=C(CCO)Nc1cccc([N+](=O)[O-])c1	O=C(CCO)[N-]c1cccc([N+](=O)[O-])c1	14.341
cyano	N#Cc1cccc(NC(=O)CCO)c1	N#Cc1cccc([N-]C(=O)CCO)c1	14.350
methylsulfonyl	CS(=O)(=O)c1cccc(NC(=O)CCO)c1	CS(=O)(=O)c1cccc([N-]C(=O)CCO)c1	14.367
trifluoromethyl	O=C(CCO)Nc1cccc(C(F)(F)F)c1	O=C(CCO)[N-]c1cccc(C(F)(F)F)c1	14.470
formyl	O=Cc1cccc(NC(=O)CCO)c1	O=Cc1cccc([N-]C(=O)CCO)c1	14.490
carbamoyl	NC(=O)c1cccc(NC(=O)CCO)c1	NC(=O)c1cccc([N-]C(=O)CCO)c1	14.500
acetyl	CC(=O)c1cccc(NC(=O)CCO)c1	CC(=O)c1cccc([N-]C(=O)CCO)c1	14.532
bromo	O=C(CCO)Nc1cccc(Br)c1	O=C(CCO)[N-]c1cccc(Br)c1	14.544
carboxy	O=C(CCO)Nc1cccc(C(=O)O)c1	O=C(CCO)[N-]c1cccc(C(=O)O)c1	14.549
chloro	O=C(CCO)Nc1cccc(Cl)c1	O=C(CCO)[N-]c1cccc(Cl)c1	14.565
fluoro	O=C(CCO)Nc1cccc(F)c1	O=C(CCO)[N-]c1cccc(F)c1	14.615
methoxycarbonyl	COC(=O)c1cccc(NC(=O)CCO)c1	COC(=O)c1cccc([N-]C(=O)CCO)c1	14.618
mercapto	O=C(CCO)Nc1cccc(S)c1	O=C(CCO)[N-]c1cccc(S)c1	14.629
ethynyl	C#Cc1cccc(NC(=O)CCO)c1	C#Cc1cccc([N-]C(=O)CCO)c1	14.632
acetamido	CC(=O)Nc1cccc(NC(=O)CCO)c1	CC(=O)Nc1cccc([N-]C(=O)CCO)c1	14.636
acetoxy	CC(=O)Oc1cccc(NC(=O)CCO)c1	CC(=O)Oc1cccc([N-]C(=O)CCO)c1	14.645
hydroxymethyl	O=C(CCO)Nc1cccc(CO)c1	O=C(CCO)[N-]c1cccc(CO)c1	14.657
methylthio	CSc1cccc(NC(=O)CCO)c1	CSc1cccc([N-]C(=O)CCO)c1	14.668
phenyl	O=C(CCO)Nc1cccc(-c2ccccc2)c1	O=C(CCO)[N-]c1cccc(-c2ccccc2)c1	14.689
hydroxy	O=C(CCO)Nc1cccc(O)c1	O=C(CCO)[N-]c1cccc(O)c1	14.700
aminomethyl	NCc1cccc(NC(=O)CCO)c1	NCc1cccc([N-]C(=O)CCO)c1	14.716
vinyl	C=Cc1cccc(NC(=O)CCO)c1	C=Cc1cccc([N-]C(=O)CCO)c1	14.724
methoxy	COc1cccc(NC(=O)CCO)c1	COc1cccc([N-]C(=O)CCO)c1	14.747
tert-butyl	CC(C)(C)c1cccc(NC(=O)CCO)c1	CC(C)(C)c1cccc([N-]C(=O)CCO)c1	14.777
isopropyl	CC(C)c1cccc(NC(=O)CCO)c1	CC(C)c1cccc([N-]C(=O)CCO)c1	14.782
H	O=C(CCO)Nc1ccccc1	O=C(CCO)[N-]c1ccccc1	14.783
cyclopropyl	O=C(CCO)Nc1cccc(C2CC2)c1	O=C(CCO)[N-]c1cccc(C2CC2)c1	14.793
ethyl	CCc1cccc(NC(=O)CCO)c1	CCc1cccc([N-]C(=O)CCO)c1	14.797
methyl	Cc1cccc(NC(=O)CCO)c1	Cc1cccc([N-]C(=O)CCO)c1	14.811
amino	Nc1cccc(NC(=O)CCO)c1	Nc1cccc([N-]C(=O)CCO)c1	14.840
dimethylamino	CN(C)c1cccc(NC(=O)CCO)c1	CN(C)c1cccc([N-]C(=O)CCO)c1	14.861